# Conformers (computed, isolated molecules, atoms numbered as in the SMILES, hydrogens last, from a machine-learned potential, ±0.1 kcal/mol)

## O=[N+]([O-])[C@H]1CN(CO)CCO1

| conformer | shape | relative energy (kcal/mol) |
| --- | --- | --- |
| 1 | O1-N2-C4-C5 -106°; C5-N6-C7-O8 -168°; N6-C7-O8-H17 57°; N2 on C4 equatorial; C7 on N6 equatorial | 0.00 |
| 2 | O1-N2-C4-C5 -105°; C5-N6-C7-O8 60°; N6-C7-O8-H17 79°; N2 on C4 equatorial; C7 on N6 equatorial | 0.03 |
| 3 | O1-N2-C4-C5 -100°; C5-N6-C7-O8 -68°; N6-C7-O8-H17 -58°; N2 on C4 equatorial; C7 on N6 equatorial | 0.22 |
| 4 | O1-N2-C4-C5 -103°; C5-N6-C7-O8 -67°; N6-C7-O8-H17 175°; N2 on C4 equatorial; C7 on N6 axial | 1.27 |
| 5 | O1-N2-C4-C5 -94°; C5-N6-C7-O8 160°; N6-C7-O8-H17 -52°; N2 on C4 equatorial; C7 on N6 axial | 2.55 |

## O=[N+]([O-])[C@H]1CN(Cl)CCO1

| conformer | shape | relative energy (kcal/mol) |
| --- | --- | --- |
| 1 | O1-N2-C4-C5 -103°; N2 on C4 equatorial; Cl7 on N6 axial | 0.00 |
| 2 | O1-N2-C4-C5 72° | 2.12 |
| 3 | O1-N2-C4-C5 70° | 3.19 |

## O=[N+]([O-])[C@H]1CN(c2ccccc2)CCO1

| conformer | shape | relative energy (kcal/mol) |
| --- | --- | --- |
| 1 | O1-N2-C4-C5 -129°; C5-N6-C7-C8 -122° | 0.00 |
| 2 | O1-N2-C4-C5 -106°; C5-N6-C7-C8 -172° | 3.55 |

## O=[N+]([O-])N1CCO[C@H](Br)C1

| conformer | shape | relative energy (kcal/mol) |
| --- | --- | --- |
| 1 | O1-N2-N4-C5 -24° | 0.00 |
| 2 | O1-N2-N4-C5 -156° | 0.25 |
| 3 | O1-N2-N4-C5 166° | 1.24 |
| 4 | O1-N2-N4-C5 -18° | 1.60 |
| 5 | O1-N2-N4-C5 21° | 2.22 |

## O=[N+]([O-])N1CCO[C@H](CO)C1

| conformer | shape | relative energy (kcal/mol) |
| --- | --- | --- |
| 1 | O1-N2-N4-C5 -24°; O7-C8-C9-O10 -60°; C8-C9-O10-H19 57° | 0.00 |
| 2 | O1-N2-N4-C5 -25°; O7-C8-C9-O10 61°; C8-C9-O10-H19 -53° | 0.04 |
| 3 | O1-N2-N4-C5 -156°; O7-C8-C9-O10 -60°; C8-C9-O10-H19 58° | 0.46 |
| 4 | O1-N2-N4-C5 158°; O7-C8-C9-O10 177°; C8-C9-O10-H19 -180° | 1.60 |
| 5 | O1-N2-N4-C5 27°; O7-C8-C9-O10 180°; C8-C9-O10-H19 -71° | 2.41 |

## O=[N+]([O-])N1CCO[C@H](F)C1

| conformer | shape | relative energy (kcal/mol) |
| --- | --- | --- |
| 1 | O1-N2-N4-C5 -157° | 0.00 |
| 2 | O1-N2-N4-C5 167° | 1.04 |
| 3 | O1-N2-N4-C5 27° | 3.04 |
| 4 | O1-N2-N4-C5 -151° | 3.46 |